## Calculated bonds broken and formed (isolated molecules, 298.15 K, bond dissociation enthalpies in kJ/mol, ±2 kJ/mol)

CN(C)COC(=O)C(N)C(F)(F)F + F (hydrogen fluoride) → NC(C(=O)OCF)C(F)(F)F + CNC (dimethylamine)
Broken: C-N in CN(C)COC(=O)C(N)C(F)(F)F 354.8, F-H in F (hydrogen fluoride) 570.3
Formed: C-F in NC(C(=O)OCF)C(F)(F)F 478.9, N-H in CNC (dimethylamine) 392.6
ΔH = 925.1 - 871.5 = 53.6 kJ/mol

CP(C)(=O)Cc1ccc(C(F)(F)F)cc1 + ClCl (chlorine) → CP(=O)(CCl)Cc1ccc(C(F)(F)F)cc1 + Cl (hydrogen chloride)
Broken: C-H in CP(C)(=O)Cc1ccc(C(F)(F)F)cc1 430.9, Cl-Cl in ClCl (chlorine) 242.0
Formed: C-Cl in CP(=O)(CCl)Cc1ccc(C(F)(F)F)cc1 348.4, H-Cl in Cl (hydrogen chloride) 431.1
ΔH = 672.9 - 779.5 = -106.6 kJ/mol

O=C1C(F)CCC1c1ccccc1 + S (hydrogen sulfide) → Sc1ccccc1 (thiophenol) + O=C1CCCC1F
Broken: C-C in O=C1C(F)CCC1c1ccccc1 386.7, S-H in S (hydrogen sulfide) 380.5
Formed: C-S in Sc1ccccc1 (thiophenol) 366.4, C-H in O=C1CCCC1F 379.7
ΔH = 767.2 - 746.1 = 21.1 kJ/mol